# Bond strengths, computed (gas phase, 298.15 K, some bonds left out, ±0.5 kcal/mol)

## COOCC(=O)OCS

bond: radicals formed, bond dissociation enthalpy (kcal/mol)
O-O: C[O] (methoxy radical) + [O]CC(=O)OCS, 40.6
C-O: CO[O] + [CH2]C(=O)OCS, 62.8
C-O: [CH3] (methyl radical) + [O]OCC(=O)OCS, 70.4
C-S: [CH2]OC(=O)COOC + [SH] (sulfanyl radical), 74.7
S-H: COOCC(=O)OC[S] + [H] (hydrogen atom), 87.9
C-H: COOCC(=O)O[CH]S + [H] (hydrogen atom), 97.5
C-O: COOC[C]=O + [O]CS, 99.0

## COP(=O)(CC(=O)OCC(C)C)OC

C-P: CO[P](=O)OC + [CH2]C(=O)OCC(C)C, 87.7
C-C: C[CH]COC(=O)CP(=O)(OC)OC + [CH3] (methyl radical), 87.9
C-C: [CH2]OC(=O)CP(=O)(OC)OC + C[CH]C (isopropyl radical), 89.3
C-O: [CH3] (methyl radical) + COP([O])(=O)CC(=O)OCC(C)C, 90.8
C-O: COP(=O)(CC([O])=O)OC + [CH2]C(C)C, 91.8
C-C: [CH2]P(=O)(OC)OC + CC(C)CO[C]=O, 93.1
C-H: COP(=O)(CC(=O)OC[C](C)C)OC + [H] (hydrogen atom), 97.7
C-H: COP(=O)([CH]C(=O)OCC(C)C)OC + [H] (hydrogen atom), 98.2
C-H: COP(=O)(CC(=O)O[CH]C(C)C)OC + [H] (hydrogen atom), 98.9
C-H: [CH2]OP(=O)(CC(=O)OCC(C)C)OC + [H] (hydrogen atom), 100.0
C-O: COP(=O)(C[C]=O)OC + CC(C)C[O], 101.6
C-H: [CH2]C(C)COC(=O)CP(=O)(OC)OC + [H] (hydrogen atom), 101.6
O-P: C[O] (methoxy radical) + CO[P](=O)CC(=O)OCC(C)C, 110.2